Geometry, calculated (gas phase, Å, at the energy minimum)

19
C6H9NO3
H -1.89 0.39 3.00
O 0.51 -0.92 -1.89
H 2.24 0.69 1.96
H -1.01 1.87 1.17
C 1.77 1.37 1.25
H -0.68 -1.27 -3.56
C -1.08 0.80 0.99
C 0.02 0.33 0.06
H 1.01 1.95 1.78
H -2.05 0.61 0.53
C -1.06 0.11 2.33
C 0.08 -1.77 -2.96
H 2.53 2.04 0.86
O -0.22 -0.68 2.69
N 1.26 0.58 0.15
H 0.97 -1.97 -3.55
C -0.45 -0.55 -1.07
H -0.34 -2.69 -2.56
O -1.61 -0.88 -1.18
SMILES: C/N=C(\CC=O)C(=O)OC

23
C8H13NO
C -1.67 0.33 -1.26
C -0.29 -1.72 0.53
C -1.00 -0.28 -2.46
H 1.75 -2.70 0.46
O 0.19 -0.47 -2.57
H -0.32 0.07 1.75
H 2.10 0.11 1.29
C 1.17 -1.93 0.98
H -2.27 1.17 -1.60
H 0.26 3.64 0.95
H 0.44 2.07 1.75
C -0.70 0.81 -0.21
H 1.48 2.50 0.38
H -0.40 -1.98 -0.52
H -1.68 -0.54 -3.29
H 1.79 -0.36 -0.41
C -0.07 -0.20 0.72
C 0.47 2.59 0.78
C 1.46 -0.46 0.62
N -0.48 2.06 -0.19
H -1.08 -2.19 1.11
H 1.23 -2.10 2.05
H -2.36 -0.43 -0.86
SMILES: C/N=C(/CC=O)C1CCC1

23
C8H13NO
C -1.25 0.99 -2.37
H 2.21 -2.76 0.88
C 2.12 -1.69 1.01
H -1.13 0.73 -3.42
C 0.73 -1.13 1.38
H -1.32 2.08 -2.30
H -2.19 0.56 -2.02
H -0.81 1.63 1.40
N -0.11 0.48 -1.63
C 2.10 -0.80 -0.25
H -3.15 0.87 1.37
H 3.03 -0.32 -0.56
H 1.67 -1.32 -1.10
C -0.10 0.62 -0.37
O -2.52 -0.72 0.33
H 2.88 -1.36 1.72
H 0.52 -0.91 2.43
C 1.04 0.07 0.43
C -2.38 0.40 0.73
H 1.50 0.88 1.01
H -1.58 2.17 -0.07
H -0.07 -1.74 0.97
C -1.19 1.29 0.44
SMILES: C/N=C(\CC=O)C1CCC1

19
C5H9NO3S
C 0.25 2.33 -0.62
C -0.82 1.26 -0.66
H 1.12 2.15 -1.27
H -1.70 1.60 -0.11
N -0.19 -0.38 1.14
H 1.43 -3.15 -1.17
H -0.84 1.53 1.88
H -1.53 0.07 2.66
S 0.32 -1.15 -1.31
O 0.17 3.30 0.09
H 0.26 -2.97 0.18
H -1.10 1.07 -1.70
O 1.36 -0.44 -1.99
C -0.29 -0.03 -0.06
C -0.63 0.51 2.20
C 1.03 -2.48 -0.40
H 0.14 0.53 2.97
O -0.80 -1.64 -2.05
H 1.82 -2.10 0.23
SMILES: C/N=C(\CC=O)S(C)(=O)=O

23
C10H10FNO
O -0.40 1.37 3.46
H 1.80 -1.49 -0.63
C -1.40 -0.30 0.44
C -0.25 0.02 -0.29
C 2.58 -0.76 -0.42
C -2.47 -0.93 -0.17
C -0.21 -0.27 -1.65
N 2.13 0.41 0.32
H -3.36 -1.20 0.38
C 0.56 1.38 2.73
F -3.43 -1.80 -2.12
C -1.29 -0.88 -2.28
H -1.46 -0.06 1.50
H 1.31 2.62 1.19
H -0.45 2.28 1.08
C -2.39 -1.21 -1.52
H 1.54 1.00 3.07
H 3.02 -0.44 -1.36
H -1.27 -1.10 -3.34
H 3.37 -1.23 0.16
H 0.66 0.00 -2.23
C 0.53 1.87 1.30
C 0.89 0.71 0.39
SMILES: C/N=C(/CC=O)c1ccc(F)cc1

25
C10H12N2O
H -3.74 -0.20 -2.69
H 2.02 1.09 -1.07
H -0.06 -1.11 2.56
N -3.43 0.62 -2.20
C -2.28 0.45 -1.44
C -1.50 1.55 -1.08
C 1.56 -2.34 1.92
H -2.53 -1.67 -1.21
C -0.01 0.13 0.21
C 2.68 1.23 -0.21
C 1.17 -0.06 1.09
H 2.68 2.29 0.05
O 0.93 -3.37 1.90
C -0.38 1.39 -0.27
H -0.58 -1.95 0.25
H 3.70 0.97 -0.50
H 0.20 2.26 0.00
H 2.63 -2.33 1.65
H -3.43 1.43 -2.80
N 2.34 0.44 0.95
C -0.82 -0.96 -0.13
C 0.98 -0.99 2.27
C -1.93 -0.81 -0.95
H -1.77 2.54 -1.42
H 1.57 -0.59 3.10
SMILES: C/N=C(/CC=O)c1ccc(N)cc1